Computed positions (Å) and forces (eV/Å, ±0.009), one bond to hydrogen stretched or pressed. Atoms in the order of the SMILES, hydrogens last

molecule                  bond    relaxed length (Å)  length (Å)  force on H, away from its neighbour (eV/Å)  energy above the relaxed shape (eV)
O=C/C=C/[C@H](O)CC(=O)O   C2–H11  1.102               1.212       -2.384                                      0.145
CC(C)(C)CSSCc1ccncc1      C8–H27  1.092               1.200       -2.614                                      0.159
c1ccc(CSCc2ccco2)cc1      C9–H22  1.076               1.291       -4.361                                      0.574
N#C/C=C/[C@H](C=O)C1CCC1  C6–H15  1.104               1.325       -3.480                                      0.478
CSC(=O)CC(N)=O            C1–H11  1.086               1.411       -4.571                                      1.010
C#C[C@H](O)C(=O)CC(=C)C   O4–H13  0.969               1.259       -5.265                                      1.073

## O=C/C=C/[C@H](O)CC(=O)O

atom x y z Fx Fy Fz
O1 0.670 1.505 3.681 0.318 -0.051 -0.164
C2 1.593 1.207 2.955 1.780 0.618 0.731
C3 1.447 0.476 1.679 0.150 0.026 0.010
C4 0.243 0.096 1.245 -0.039 0.018 0.055
C5 -0.002 -0.635 -0.031 0.003 0.024 -0.025
O6 1.224 -0.871 -0.681 0.013 -0.010 -0.007
C7 -0.951 0.173 -0.915 -0.027 -0.025 0.032
C8 -1.287 -0.558 -2.184 0.023 -0.015 -0.005
O9 -0.732 -1.554 -2.583 0.004 -0.009 0.009
O10 -2.286 0.028 -2.857 -0.025 0.029 -0.002
H11 2.726 1.511 3.259 -2.216 -0.616 -0.628
H12 2.337 0.254 1.106 -0.006 0.010 0.020
H13 -0.626 0.334 1.850 0.008 -0.006 -0.012
H14 -0.490 -1.588 0.211 -0.007 -0.012 0.005
H15 1.015 -1.394 -1.462 -0.001 0.005 0.001
H16 -0.480 1.119 -1.186 0.008 0.024 -0.010
H17 -1.879 0.412 -0.394 0.011 -0.003 -0.007
H18 -2.418 -0.486 -3.664 0.005 -0.007 -0.002

## CC(C)(C)CSSCc1ccncc1

atom x y z Fx Fy Fz
C1 0.695 1.109 2.479 -0.013 0.030 0.014
C2 1.009 1.460 1.025 0.021 -0.009 0.005
C3 2.168 0.588 0.544 0.005 0.029 -0.040
C4 1.390 2.936 0.930 -0.006 0.003 0.034
C5 -0.261 1.171 0.218 -0.009 0.020 -0.011
S6 -0.046 1.533 -1.560 0.004 -0.019 0.003
S7 -1.868 1.069 -2.323 -0.068 -0.035 -0.031
C8 -1.683 -0.685 -2.810 -2.093 -0.515 -0.900
C9 -1.339 -1.568 -1.657 -0.107 -0.041 -0.015
C10 -0.034 -1.998 -1.448 0.041 0.019 -0.047
C11 0.258 -2.753 -0.316 -0.025 -0.001 0.006
N12 -0.649 -3.103 0.597 0.012 -0.010 0.009
C13 -1.906 -2.698 0.381 -0.005 0.011 -0.006
C14 -2.295 -1.939 -0.713 -0.011 0.008 0.011
H15 -0.122 1.723 2.861 0.008 -0.011 -0.007
H16 0.409 0.061 2.573 0.004 -0.007 0.005
H17 1.570 1.283 3.107 -0.006 -0.005 -0.006
H18 2.434 0.808 -0.491 -0.005 -0.009 0.032
H19 3.048 0.762 1.163 -0.002 -0.004 0.003
H20 1.907 -0.469 0.609 0.002 -0.012 0.002
H21 1.652 3.220 -0.088 0.003 0.001 -0.019
H22 2.249 3.142 1.570 -0.001 -0.002 -0.007
H23 0.564 3.570 1.255 0.000 0.000 -0.004
H24 -0.538 0.123 0.320 0.000 -0.014 -0.002
H25 -1.084 1.790 0.577 0.004 -0.007 -0.002
H26 -0.930 -0.746 -3.594 -0.091 -0.020 -0.034
H27 -2.753 -0.966 -3.276 2.336 0.609 1.003
H28 0.751 -1.736 -2.145 -0.016 -0.008 0.012
H29 1.270 -3.090 -0.133 0.002 0.001 -0.003
H30 -2.635 -2.996 1.124 0.005 0.002 -0.001
H31 -3.326 -1.627 -0.820 0.012 -0.006 -0.001

## c1ccc(CSCc2ccco2)cc1

atom x y z Fx Fy Fz
C1 1.810 -0.741 -3.038 0.023 0.005 0.001
C2 0.497 -1.034 -2.694 -0.030 -0.001 -0.006
C3 0.147 -1.199 -1.356 0.021 -0.021 0.012
C4 1.103 -1.077 -0.350 0.007 0.001 -0.019
C5 0.711 -1.275 1.089 0.034 -0.018 0.020
S6 1.225 0.062 2.195 -0.001 -0.004 0.013
C7 0.346 1.447 1.417 0.026 0.016 -0.022
C8 -1.126 1.306 1.428 0.154 0.009 -0.131
C9 -2.037 1.086 0.444 0.770 -0.363 -3.912
C10 -3.317 1.027 1.085 -0.097 -0.024 -0.178
C11 -3.080 1.213 2.405 0.051 0.005 0.006
O12 -1.751 1.385 2.635 -0.031 -0.011 -0.043
C13 2.421 -0.781 -0.705 0.001 0.003 -0.009
C14 2.772 -0.617 -2.039 -0.002 -0.003 0.017
H15 2.084 -0.609 -4.075 -0.001 0.000 -0.002
H16 -0.257 -1.132 -3.462 0.002 -0.001 -0.002
H17 -0.876 -1.427 -1.088 0.000 0.002 -0.005
H18 1.191 -2.163 1.505 -0.015 0.023 -0.011
H19 -0.367 -1.410 1.171 -0.016 -0.005 -0.004
H20 0.657 2.328 1.979 -0.002 -0.010 0.000
H21 0.689 1.555 0.388 -0.020 -0.003 0.015
H22 -1.771 0.969 -0.814 -0.866 0.404 4.255
H23 -4.277 0.872 0.626 0.016 0.000 0.011
H24 -3.714 1.253 3.271 -0.012 -0.003 0.000
H25 3.165 -0.667 0.072 -0.006 -0.002 -0.004
H26 3.797 -0.391 -2.299 -0.006 0.001 -0.002

## N#C/C=C/[C@H](C=O)C1CCC1

atom x y z Fx Fy Fz
N1 4.616 1.343 -1.396 0.015 0.012 -0.001
C2 3.573 0.843 -1.352 -0.016 -0.012 0.010
C3 2.299 0.196 -1.297 -0.025 -0.018 -0.003
C4 1.168 0.870 -1.061 0.005 0.067 -0.039
C5 -0.163 0.208 -0.951 -0.185 -0.177 0.006
C6 -1.220 0.916 -1.769 -2.589 -0.825 -0.522
O7 -1.070 1.991 -2.293 -0.252 -0.686 0.286
C8 -0.637 0.166 0.505 -0.041 -0.014 0.019
C9 -1.899 -0.657 0.859 -0.003 -0.018 0.034
C10 -1.191 -1.076 2.167 0.003 0.028 -0.036
C11 0.154 -0.702 1.505 0.003 -0.021 -0.002
H12 2.296 -0.874 -1.459 0.002 0.007 -0.001
H13 1.201 1.943 -0.919 0.002 -0.002 0.008
H14 -0.103 -0.826 -1.307 -0.017 0.025 0.004
H15 -2.382 0.283 -1.843 3.073 1.618 0.237
H16 -0.733 1.185 0.887 0.000 0.007 -0.006
H17 -2.850 -0.136 0.930 0.019 -0.005 -0.009
H18 -2.006 -1.508 0.184 -0.002 0.015 -0.002
H19 -1.433 -0.396 2.981 -0.001 0.005 0.009
H20 -1.320 -2.100 2.507 -0.001 -0.010 0.006
H21 0.915 -0.218 2.111 0.010 0.009 0.004
H22 0.596 -1.561 0.998 -0.001 -0.004 -0.002

## CSC(=O)CC(N)=O

atom x y z Fx Fy Fz
C1 -0.276 2.963 0.182 -2.045 -0.030 -3.251
S2 -0.785 1.517 1.117 -0.002 0.177 -0.196
C3 -0.347 0.272 -0.041 0.068 -0.024 -0.091
O4 0.173 0.521 -1.109 -0.040 -0.025 0.069
C5 -0.705 -1.124 0.414 -0.021 -0.012 -0.018
C6 0.402 -2.166 0.283 0.031 -0.009 -0.007
N7 1.131 -2.107 -0.855 -0.032 0.021 0.011
O8 0.550 -3.015 1.138 -0.005 0.000 0.005
H9 -0.519 3.829 0.791 -0.160 0.039 -0.195
H10 0.793 2.927 -0.008 -0.128 -0.025 -0.284
H11 -0.975 3.014 -1.043 2.318 -0.102 3.939
H12 -1.538 -1.453 -0.213 0.006 0.007 0.010
H13 -1.035 -1.130 1.448 -0.006 -0.002 0.012
H14 1.904 -2.740 -0.942 0.014 -0.014 0.003
H15 1.067 -1.294 -1.445 0.000 0.001 -0.006

## C#C[C@H](O)C(=O)CC(=C)C

atom x y z Fx Fy Fz
C1 0.332 0.828 -3.473 -0.004 -0.005 -0.023
C2 0.582 1.040 -2.313 0.003 -0.061 -0.024
C3 0.876 1.267 -0.892 0.534 0.143 0.149
O4 1.982 2.100 -0.701 3.518 -2.651 1.837
C5 1.111 -0.089 -0.211 -0.148 -0.022 -0.045
O6 2.193 -0.308 0.284 0.168 0.014 0.038
C7 -0.046 -1.053 -0.146 0.073 -0.031 0.030
C8 -0.949 -0.681 1.009 0.000 0.007 0.001
C9 -2.161 -0.166 0.792 -0.011 -0.002 0.005
C10 -0.396 -0.916 2.381 0.015 0.004 0.004
H11 0.123 0.660 -4.501 0.006 0.011 0.022
H12 -0.006 1.716 -0.423 -0.004 -0.017 0.044
H13 2.874 1.361 -0.209 -4.158 2.600 -2.024
H14 -0.600 -1.017 -1.082 0.010 0.017 -0.009
H15 0.366 -2.052 -0.001 -0.016 -0.002 -0.001
H16 -2.538 -0.015 -0.211 0.005 0.006 0.002
H17 -2.806 0.105 1.616 0.012 -0.007 -0.014
H18 0.546 -0.383 2.521 -0.004 -0.003 0.005
H19 -0.181 -1.975 2.528 0.001 -0.003 0.001
H20 -1.097 -0.592 3.146 -0.001 0.003 0.002